## Bonds broken and formed, computed (gas phase, 298.15 K, bond dissociation enthalpies in kJ/mol, machine-learned potential, ±2 kJ/mol)

O=CCNC(=O)NCS + [H][H] -> O=CNCS + NCC=O; broken C-N in O=CCNC(=O)NCS 406, H-H in [H][H] 435; formed C-H in O=CNCS 397, N-H in NCC=O 422; ΔH 841 - 819 = 22 kJ/mol

C=Cc1ccc(N)cc1 + CCl -> C + C=Cc1ccc(N)c(Cl)c1; broken H-C in C=Cc1ccc(N)cc1 473, C-Cl in CCl 350; formed H-C in C 438, C-Cl in C=Cc1ccc(N)c(Cl)c1 412; ΔH 823 - 850 = -27 kJ/mol

CS(=O)(=O)CC=C=O + ClCl -> CS(=O)(=O)CCl + O=C=CCl; broken C-C in CS(=O)(=O)CC=C=O 398, Cl-Cl in ClCl 242; formed C-Cl in CS(=O)(=O)CCl 345, C-Cl in O=C=CCl 328; ΔH 640 - 673 = -33 kJ/mol